Conformers, computed (gas phase, atoms numbered as in the SMILES, hydrogens last, ±0.4 kJ/mol):

**CCNC(=O)CC**

conformer  shape                                                  ΔE (kJ/mol)
1          C1-C2-N3-C4 80°; C2-N3-C4-O5 5°; N3-C4-C6-C7 -142°     0.00
2          C1-C2-N3-C4 82°; C2-N3-C4-O5 3°; N3-C4-C6-C7 142°      0.02
3          C1-C2-N3-C4 -81°; C2-N3-C4-O5 -4°; N3-C4-C6-C7 178°    0.60
4          C1-C2-N3-C4 -162°; C2-N3-C4-O5 5°; N3-C4-C6-C7 -180°   2.90
5          C1-C2-N3-C4 87°; C2-N3-C4-O5 -171°; N3-C4-C6-C7 -179°  10.44

**CCNC(=O)CC(=O)OC**

conformer  shape                                                                                                                     ΔE (kJ/mol)
1          C1-C2-N3-C4 -81°; C2-N3-C4-O5 -3°; N3-C4-C6-C7 -25°; C4-C6-C7-O8 31°; C6-C7-O9-C10 -177°; hydrogen bond N3-H···O8 1.97 Å  0.00
2          C1-C2-N3-C4 81°; C2-N3-C4-O5 2°; N3-C4-C6-C7 -27°; C4-C6-C7-O8 44°; C6-C7-O9-C10 -178°; hydrogen bond N3-H···O8 2.01 Å    0.28
3          C1-C2-N3-C4 119°; C2-N3-C4-O5 0°; N3-C4-C6-C7 -28°; C4-C6-C7-O8 43°; C6-C7-O9-C10 -178°; hydrogen bond N3-H···O8 1.99 Å   2.08
4          C1-C2-N3-C4 82°; C2-N3-C4-O5 1°; N3-C4-C6-C7 45°; C4-C6-C7-O8 109°; C6-C7-O9-C10 -180°                                    9.41
5          C1-C2-N3-C4 78°; C2-N3-C4-O5 10°; N3-C4-C6-C7 101°; C4-C6-C7-O8 130°; C6-C7-O9-C10 179°                                   13.15

**CCNC(=O)CC(C)(C)C**

conformer  shape                                                                  ΔE (kJ/mol)
1          C1-C2-N3-C4 79°; C2-N3-C4-O5 6°; N3-C4-C6-C7 105°; C4-C6-C7-C8 -57°    0.00
2          C1-C2-N3-C4 81°; C2-N3-C4-O5 2°; N3-C4-C6-C7 -108°; C4-C6-C7-C8 55°    0.89
3          C1-C2-N3-C4 -165°; C2-N3-C4-O5 5°; N3-C4-C6-C7 109°; C4-C6-C7-C8 -53°  2.71
4          C1-C2-N3-C4 138°; C2-N3-C4-O5 2°; N3-C4-C6-C7 109°; C4-C6-C7-C8 68°    2.90
5          C1-C2-N3-C4 81°; C2-N3-C4-O5 4°; N3-C4-C6-C7 -179°; C4-C6-C7-C8 -61°   4.55